# Calculated reaction enthalpies from bond strengths (isolated molecules, 298.15 K, bond dissociation enthalpies in kJ/mol, ±1.9 kJ/mol)

C=CN1CCCO1 + hydrogen chloride, Cl -> vinyl chloride, C=CCl + C1CNOC1; broken C-N in C=CN1CCCO1 327, Cl-H in hydrogen chloride, Cl 431; formed C-Cl in vinyl chloride, C=CCl 396, N-H in C1CNOC1 323; ΔH 758 - 719 = 39 kJ/mol